**Conformers (calculated, gas phase, atoms numbered as in the SMILES, hydrogens last, machine-learned potential, ±0.004 eV)**

O=S(=O)(c1cnoc1)[C@H]1C[C@@H]2CC[C@@H]2CN1

conformer	shape	ΔE (eV)
1	O1-S2-C4-C5 -171°; O1-S2-C9-C10 59°	0.000
2	O1-S2-C4-C5 -11°; O1-S2-C9-C10 59°	0.009
3	O1-S2-C4-C5 -159°; O1-S2-C9-C10 70°; S2 on C9 axial; C12 on C11 axial; C13 on C14 axial	0.048
4	O1-S2-C4-C5 30°; O1-S2-C9-C10 -155°; S2 on C9 axial; C12 on C11 axial; C13 on C14 axial	0.074
5	O1-S2-C4-C5 -12°; O1-S2-C9-C10 55°	0.088

O=S(=O)(c1cnon1)[C@]12COCC[C@H]1[C@H]1CCCC[C@H]1CCS2

conformer	shape	ΔE (eV)
1	O1-S2-C4-C5 157°; O1-S2-C9-C10 68°; S2 on C9 equatorial; S23 on C9 axial; C15 on C14 equatorial; C14 on C15 equatorial; C21 on C20 axial	0.000
2	O1-S2-C4-C5 -30°; O1-S2-C9-C10 -17°; S2 on C9 equatorial; S23 on C9 axial; C15 on C14 equatorial; C14 on C15 equatorial; C21 on C20 axial	0.064
3	O1-S2-C4-C5 -11°; O1-S2-C9-C10 -179°	0.082

O=S(=O)(c1cnon1)[C@]12COCC[C@H]1[C@H]1CCCC[C@@H]1CCS2

conformer	shape	ΔE (eV)
1	O1-S2-C4-C5 19°; O1-S2-C9-C10 -49°	0.000
2	O1-S2-C4-C5 -141°; O1-S2-C9-C10 -47°	0.065
3	O1-S2-C4-C5 -134°; O1-S2-C9-C10 -39°	0.079
4	O1-S2-C4-C5 143°; O1-S2-C9-C10 169°	0.095
5	O1-S2-C4-C5 -140°; O1-S2-C9-C10 -168°	0.095

O=S(=O)(c1cnon1)[C@]12COCC[C@H]1[C@@H]1CCCC[C@@H]1CCS2

conformer	shape	ΔE (eV)
1	O1-S2-C4-C5 -1°; O1-S2-C9-C10 175°	0.000
2	O1-S2-C4-C5 160°; O1-S2-C9-C10 -173°	0.072
3	O1-S2-C4-C5 135°; O1-S2-C9-C10 55°	0.077
4	O1-S2-C4-C5 -24°; O1-S2-C9-C10 61°	0.093
5	O1-S2-C4-C5 134°; O1-S2-C9-C10 55°	0.153